Relaxed molecules: calculated positions (Å); atoms in the order of the SMILES, hydrogens last

**N=C(Cc1cccs1)OC[C@@H]1CO1**

Double bond: N1=C2
Aromatic bonds: C4:C5, C4:S8, C5:C6, C6:C7, C7:S8

Angles: N1–C2–C3 129°, N1–C2–O9 122°, C3–C2–O9 109°, C2–C3–C4 114°, C3–C4–C5 128°, C3–C4–S8 121°, C5–C4–S8 111°, C4–C5–C6 113°, C5–C6–C7 112°, C6–C7–S8 112°, C4–S8–C7 92°, C2–O9–C10 116°, O9–C10–C11 112°, C10–C11–C12 119°, C10–C11–O13 116°, C12–C11–O13 59°, C11–C12–O13 59°, C11–O13–C12 61°

Positions:
N1 -0.857 -0.710 -0.030
C2 -0.046 0.079 0.539
C3 0.190 1.549 0.277
C4 -0.716 2.139 -0.752
C5 -0.458 2.349 -2.078
C6 -1.562 2.904 -2.782
C7 -2.643 3.106 -1.972
S8 -2.323 2.622 -0.363
O9 0.774 -0.331 1.525
C10 0.648 -1.701 1.923
C11 1.345 -2.627 0.979
C12 1.945 -3.856 1.493
O13 2.762 -2.737 1.151
H14 -1.390 -0.207 -0.733
H15 0.104 2.072 1.231
H16 1.225 1.665 -0.042
H17 0.495 2.115 -2.531
H18 -1.552 3.147 -3.832
H19 -3.604 3.514 -2.234
H20 -0.408 -1.958 1.993
H21 1.124 -1.754 2.899
H22 1.018 -2.595 -0.052
H23 2.040 -4.713 0.840
H24 1.887 -4.070 2.553

**C#CCc1ccco1**

Triple bond: C1#C2
Aromatic bonds: C4:C5, C4:O8, C5:C6, C6:C7, C7:O8

Angles: C1–C2–C3 180°, C2–C3–C4 113°, C3–C4–C5 134°, C3–C4–O8 116°, C5–C4–O8 110°, C4–C5–C6 106°, C5–C6–C7 106°, C6–C7–O8 110°, C4–O8–C7 107°

Positions:
C1 1.180 2.399 -1.771
C2 0.667 1.974 -0.768
C3 0.053 1.450 0.454
C4 -0.177 -0.027 0.407
C5 0.645 -1.103 0.338
C6 -0.203 -2.256 0.317
C7 -1.473 -1.789 0.376
O8 -1.478 -0.429 0.431
H9 1.627 2.770 -2.659
H10 -0.909 1.935 0.617
H11 0.687 1.701 1.305
H12 1.720 -1.075 0.299
H13 0.094 -3.288 0.264
H14 -2.435 -2.262 0.388